# Calculated bond dissociation enthalpy by substituent (isolated molecules, 298.15 K, ±0.019 eV)

substituent: molecule, product, bond dissociation enthalpy (eV)
- dimethylamino: C#CCCC#CN(C)C, C#CC[CH]C#CN(C)C + [H], 3.820
- acetyl: C#CCCC#CC(C)=O, C#CC[CH]C#CC(C)=O + [H], 3.843
- phenoxy: C#CCCC#COc1ccccc1, C#CC[CH]C#COc1ccccc1 + [H], 3.884
- bromo: C#CCCC#CBr, C#CC[CH]C#CBr + [H], 3.897
- allyl: C#CCCC#CCC=C, C#CC[CH]C#CCC=C + [H], 3.899
- H: C#CCCC#C, C#C[CH]CC#C + [H], 3.914

- vinyl: C=Cc1ncco1, C=Cc1nc[c]o1 + [H], 5.233
- tert-butyl: CC(C)(C)c1ncco1, CC(C)(C)c1nc[c]o1 + [H], 5.243
- isopropyl: CC(C)c1ncco1, CC(C)c1nc[c]o1 + [H], 5.245
- aminomethyl: NCc1ncco1, NCc1nc[c]o1 + [H], 5.248
- ethyl: CCc1ncco1, CCc1nc[c]o1 + [H], 5.249
- methyl: Cc1ncco1, Cc1nc[c]o1 + [H], 5.253
- benzyl: c1ccc(Cc2ncco2)cc1, [c]1cnc(Cc2ccccc2)o1 + [H], 5.254
- ethynyl: C#Cc1ncco1, C#Cc1nc[c]o1 + [H], 5.261
- cyclopropyl: c1coc(C2CC2)n1, [c]1cnc(C2CC2)o1 + [H], 5.262
- phenyl: c1ccc(-c2ncco2)cc1, [c]1cnc(-c2ccccc2)o1 + [H], 5.263
- acetyl: CC(=O)c1ncco1, CC(=O)c1nc[c]o1 + [H], 5.263
- formyl: O=Cc1ncco1, O=Cc1nc[c]o1 + [H], 5.265
- methoxycarbonyl: COC(=O)c1ncco1, COC(=O)c1nc[c]o1 + [H], 5.267
- H: c1cocn1, [c]1cnco1 + [H], 5.268
- dimethylamino: CN(C)c1ncco1, CN(C)c1nc[c]o1 + [H], 5.271
- acetoxy: CC(=O)Oc1ncco1, CC(=O)Oc1nc[c]o1 + [H], 5.276
- methylthio: CSc1ncco1, CSc1nc[c]o1 + [H], 5.277
- hydroxymethyl: OCc1ncco1, OCc1nc[c]o1 + [H], 5.278
- bromo: Brc1ncco1, Brc1nc[c]o1 + [H], 5.280
- carbamoyl: NC(=O)c1ncco1, NC(=O)c1nc[c]o1 + [H], 5.280
- chloro: Clc1ncco1, Clc1nc[c]o1 + [H], 5.283
- amino: Nc1ncco1, Nc1nc[c]o1 + [H], 5.285
- methoxy: COc1ncco1, COc1nc[c]o1 + [H], 5.286
- mercapto: Sc1ncco1, Sc1nc[c]o1 + [H], 5.287
- trifluoromethyl: FC(F)(F)c1ncco1, FC(F)(F)c1nc[c]o1 + [H], 5.294
- cyano: N#Cc1ncco1, N#Cc1nc[c]o1 + [H], 5.294
- carboxy: O=C(O)c1ncco1, O=C(O)c1nc[c]o1 + [H], 5.296
- hydroxy: Oc1ncco1, Oc1nc[c]o1 + [H], 5.298
- methylsulfonyl: CS(=O)(=O)c1ncco1, CS(=O)(=O)c1nc[c]o1 + [H], 5.300
- nitro: O=[N+]([O-])c1ncco1, O=[N+]([O-])c1nc[c]o1 + [H], 5.300
- fluoro: Fc1ncco1, Fc1nc[c]o1 + [H], 5.305
- acetamido: CC(=O)Nc1ncco1, CC(=O)Nc1nc[c]o1 + [H], 5.307

- propynyl: C=C(C#CC)C1CC1, C=[C]C#CC + [CH]1CC1, 4.327
- ethynyl: C#CC(=C)C1CC1, C#C[C]=C + [CH]1CC1, 4.357
- vinyl: C=CC(=C)C1CC1, C=[C]C=C + [CH]1CC1, 4.372
- trimethylsilyl: C=C(C1CC1)[Si](C)(C)C, C=[C][Si](C)(C)C + [CH]1CC1, 4.376
- dimethylphosphino: C=C(C1CC1)P(C)C, C=[C]P(C)C + [CH]1CC1, 4.380
- 4-nitrophenyl: C=C(c1ccc([N+](=O)[O-])cc1)C1CC1, C=[C]c1ccc([N+](=O)[O-])cc1 + [CH]1CC1, 4.407
- 4-cyanophenyl: C=C(c1ccc(C#N)cc1)C1CC1, C=[C]c1ccc(C#N)cc1 + [CH]1CC1, 4.413
- phenyl: C=C(c1ccccc1)C1CC1, C=[C]c1ccccc1 + [CH]1CC1, 4.414
- 4-chlorophenyl: C=C(c1ccc(Cl)cc1)C1CC1, C=[C]c1ccc(Cl)cc1 + [CH]1CC1, 4.415
- 4-(trifluoromethyl)phenyl: C=C(c1ccc(C(F)(F)F)cc1)C1CC1, C=[C]c1ccc(C(F)(F)F)cc1 + [CH]1CC1, 4.415
- 4-methoxyphenyl: C=C(c1ccc(OC)cc1)C1CC1, C=[C]c1ccc(OC)cc1 + [CH]1CC1, 4.426
- 4-fluorophenyl: C=C(c1ccc(F)cc1)C1CC1, C=[C]c1ccc(F)cc1 + [CH]1CC1, 4.440
- 4-methylphenyl: C=C(c1ccc(C)cc1)C1CC1, C=[C]c1ccc(C)cc1 + [CH]1CC1, 4.445
- methylthio: C=C(SC)C1CC1, C=[C]SC + [CH]1CC1, 4.501
- mercapto: C=C(S)C1CC1, C=[C]S + [CH]1CC1, 4.569
- dimethylamino: C=C(C1CC1)N(C)C, C=[C]N(C)C + [CH]1CC1, 4.577
- isopropyl: C=C(C(C)C)C1CC1, C=[C]C(C)C + [CH]1CC1, 4.639
- amino: C=C(N)C1CC1, C=[C]N + [CH]1CC1, 4.656
- methyl: C=C(C)C1CC1 (isopropenylcyclopropane), C=[C]C + [CH]1CC1, 4.666
- aminomethyl: C=C(CN)C1CC1, C=[C]CN + [CH]1CC1, 4.672
- 2-hydroxyethyl: C=C(CCO)C1CC1, C=[C]CCO + [CH]1CC1, 4.679
- allyl: C=CCC(=C)C1CC1, C=[C]CC=C + [CH]1CC1, 4.682
- acetamido: C=C(NC(C)=O)C1CC1, C=[C]NC(C)=O + [CH]1CC1, 4.683
- acetyl: C=C(C(C)=O)C1CC1, C=[C]C(C)=O + [CH]1CC1, 4.698
- hydroxymethyl: C=C(CO)C1CC1, C=[C]CO + [CH]1CC1, 4.724
- oxiranyl: C=C(C1CC1)C1CO1, C=[C]C1CO1 + [CH]1CC1, 4.726
- methylsulfinyl: C=C(C1CC1)S(C)=O, C=[C]S(C)=O + [CH]1CC1, 4.735
- carboxymethyl: C=C(CC(=O)O)C1CC1, C=[C]CC(=O)O + [CH]1CC1, 4.736
- methoxymethyl: C=C(COC)C1CC1, C=[C]COC + [CH]1CC1, 4.741
- H: C=CC1CC1 (vinylcyclopropane), [CH]=C + [CH]1CC1, 4.743
- fluoromethyl: C=C(CF)C1CC1, C=[C]CF + [CH]1CC1, 4.755
- chloro: C=C(Cl)C1CC1, C=[C]Cl + [CH]1CC1, 4.756
- carbamoyl: C=C(C(N)=O)C1CC1, C=[C]C(N)=O + [CH]1CC1, 4.765
- hydroxy: C=C(O)C1CC1, C=[C]O + [CH]1CC1, 4.769
- cyanomethyl: C=C(CC#N)C1CC1, C=[C]CC#N + [CH]1CC1, 4.787
- phenoxy: C=C(Oc1ccccc1)C1CC1, C=[C]Oc1ccccc1 + [CH]1CC1, 4.805
- methoxycarbonyl: C=C(C(=O)OC)C1CC1, C=[C]C(=O)OC + [CH]1CC1, 4.828
- difluoromethyl: C=C(C(F)F)C1CC1, C=[C]C(F)F + [CH]1CC1, 4.861
- formyl: C=C(C=O)C1CC1, C=[C]C=O + [CH]1CC1, 4.907
- fluoro: C=C(F)C1CC1, C=[C]F + [CH]1CC1, 4.957